## Calculated bond lengths and angles (gas phase, atoms numbered as in the SMILES, hydrogens last)

### CC(C)(C)c1ncccc1Br

bond,length (Å)
C1-C2,1.529
C2-C3,1.534
C2-C4,1.534
C2-C5,1.530
C5:N6,1.340
N6:C7,1.332
C7:C8,1.384
C8:C9,1.385
C9:C10,1.388
C10-Br11,1.900
C10:C5,1.407

angle,value (degrees)
C1-C2-C3,107.4
C1-C2-C4,107.4
C1-C2-C5,110.0
C3-C2-C4,110.9
C3-C2-C5,110.5
C4-C2-C5,110.5
C2-C5-N6,115.6
C2-C5-C10,125.8
N6-C5-C10,118.6
C5-N6-C7,120.9
N6-C7-C8,123.3
C7-C8-C9,117.4
C8-C9-C10,119.2
C9-C10-Br11,114.5

### CC(C)(C)c1ncccc1O

bond,length (Å)
C1-C2,1.534
C2-C3,1.526
C2-C4,1.534
C2-C5,1.525
C5:N6,1.334
N6:C7,1.336
C7:C8,1.383
C8:C9,1.388
C9:C10,1.385
C10-O11,1.367
C10:C5,1.409

angle,value (degrees)
C1-C2-C3,108.3
C1-C2-C4,110.1
C1-C2-C5,110.0
C3-C2-C4,108.3
C3-C2-C5,110.2
C4-C2-C5,110.0
C2-C5-N6,117.6
C2-C5-C10,122.6
N6-C5-C10,119.9
C5-N6-C7,120.3
N6-C7-C8,123.0
C7-C8-C9,117.8
C8-C9-C10,119.2
C9-C10-O11,120.9

### CC(C)c1cccnc1C(C)(C)C

bond,length (Å)
C1-C2,1.529
C2-C3,1.529
C2-C4,1.518
C4:C5,1.395
C5:C6,1.384
C6:C7,1.384
C7:N8,1.331
N8:C9,1.341
C9-C10,1.535
C10-C11,1.535
C10-C12,1.536
C10-C13,1.530
C9:C4,1.413

angle,value (degrees)
C1-C2-C3,110.9
C1-C2-C4,111.1
C3-C2-C4,111.1
C2-C4-C5,116.9
C2-C4-C9,125.9
C5-C4-C9,117.2
C4-C5-C6,121.1
C5-C6-C7,117.4
C6-C7-N8,123.0
C7-N8-C9,120.1
N8-C9-C10,114.5
N8-C9-C4,121.2
C10-C9-C4,124.3
C9-C10-C11,110.8